## Computed reaction enthalpies from bond strengths (isolated molecules, 298.15 K, bond dissociation enthalpies in kJ/mol, machine-learned potential, ±2 kJ/mol)

C=Cc1cccc(NC(=O)CBr)c1 + ammonia, N → NCBr + C=Cc1cccc(NC=O)c1; broken C-C in C=Cc1cccc(NC(=O)CBr)c1 360.9, N-H in ammonia, N 448.6; formed C-N in NCBr 377.2, C-H in C=Cc1cccc(NC=O)c1 392.9; ΔH 809.5 - 770.1 = 39.4 kJ/mol

C=Cc1cccc(NC(=O)CC(=O)OC)c1 + methane, C → ethane, CC + C=Cc1cccc(NC(=O)CC(=O)O)c1; broken C-O in C=Cc1cccc(NC(=O)CC(=O)OC)c1 378.8, C-H in methane, C 438.0; formed C-C in ethane, CC 376.5, O-H in C=Cc1cccc(NC(=O)CC(=O)O)c1 468.3; ΔH 816.8 - 844.8 = -28.0 kJ/mol

C=Cc1cccc(NC(=O)CCN)c1 + hydrogen bromide, Br → NCCC(=O)Br + C=Cc1cccc(N)c1; broken C-N in C=Cc1cccc(NC(=O)CCN)c1 359.8, Br-H in hydrogen bromide, Br 364.7; formed C-Br in NCCC(=O)Br 292.5, N-H in C=Cc1cccc(N)c1 380.2; ΔH 724.5 - 672.7 = 51.8 kJ/mol

C=Cc1cccc(NC(=O)CCl)c1 + ammonia, N → C=Cc1cccc(NC(=O)C(N)Cl)c1 + hydrogen, [H][H]; broken C-H in C=Cc1cccc(NC(=O)CCl)c1 388.8, N-H in ammonia, N 448.6; formed C-N in C=Cc1cccc(NC(=O)C(N)Cl)c1 345.1, H-H in hydrogen, [H][H] 435.4; ΔH 837.4 - 780.5 = 56.9 kJ/mol